**Conformers of C[P@@](CC(=O)O)c1nncc2ncc(Cl)nc12, calculated (gas phase, atoms numbered as in the SMILES, hydrogens last, machine-learned potential, ±0.1 kcal/mol)**

conformer: shape, relative energy (kcal/mol)
1: C1-P2-C3-C4 60°; P2-C3-C4-O5 84°; C3-C4-O6-H23 177°; C1-P2-C7-N8 15°, 0.00
2: C1-P2-C3-C4 30°; P2-C3-C4-O5 -97°; C3-C4-O6-H23 -5°; C1-P2-C7-N8 -111°; hydrogen bond O6-H···N8 1.84 Å, 0.10
3: C1-P2-C3-C4 50°; P2-C3-C4-O5 -92°; C3-C4-O6-H23 -176°; C1-P2-C7-N8 15°, 0.40
4: C1-P2-C3-C4 -171°; P2-C3-C4-O5 103°; C3-C4-O6-H23 4°; C1-P2-C7-N8 -120°; hydrogen bond O6-H···N8 1.83 Å, 1.12
5: C1-P2-C3-C4 -75°; P2-C3-C4-O5 12°; C3-C4-O6-H23 -179°; C1-P2-C7-N8 -115°, 2.82